Distorted molecules, calculated positions (Å) and forces (meV/Å, ±9). Atoms in the order of the SMILES, hydrogens last

**c1ccc(O[C@@H]2C[C@@H]3CCC[C@H]2C3)cc1**

Energy above the relaxed shape: 656 meV

| atom | x (Å) | y (Å) | z (Å) | Fx (meV/Å) | Fy (meV/Å) | Fz (meV/Å) |
| --- | --- | --- | --- | --- | --- | --- |
| C1 | 3.570 | 2.218 | -1.887 | 1414 | 678 | 431 |
| C2 | 2.375 | 1.874 | -2.471 | 498 | 1243 | -1495 |
| C3 | 1.478 | 1.050 | -1.870 | -473 | -690 | 269 |
| C4 | 1.806 | 0.499 | -0.653 | -819 | -1062 | 1171 |
| O5 | 0.992 | -0.377 | 0.044 | 628 | 169 | 347 |
| C6 | -0.252 | -0.789 | -0.500 | 593 | 1546 | -1617 |
| C7 | -1.312 | 0.381 | -0.553 | 284 | -1432 | 324 |
| C8 | -2.492 | -0.251 | 0.182 | -2439 | 1067 | -525 |
| C9 | -2.534 | 0.020 | 1.686 | 2412 | 2104 | -583 |
| C10 | -1.183 | -0.341 | 2.332 | 1506 | 396 | -3180 |
| C11 | -0.695 | -1.726 | 1.777 | 370 | 527 | 763 |
| C12 | -0.856 | -1.927 | 0.263 | -1970 | 2216 | 1601 |
| C13 | -2.382 | -1.737 | -0.069 | 1798 | -236 | 39 |
| C14 | 2.999 | 0.803 | -0.019 | 895 | 861 | 51 |
| C15 | 3.894 | 1.712 | -0.632 | -2124 | -1470 | -341 |
| H16 | 4.299 | 2.900 | -2.362 | -712 | -466 | 97 |
| H17 | 2.155 | 2.304 | -3.442 | -134 | -112 | 49 |
| H18 | 0.557 | 0.801 | -2.339 | -487 | -43 | -315 |
| H19 | -0.031 | -1.104 | -1.524 | -196 | -172 | -129 |
| H20 | -0.918 | 1.260 | -0.070 | 65 | 328 | 111 |
| H21 | -1.578 | 0.614 | -1.585 | 32 | 18 | 94 |
| H22 | -3.458 | 0.129 | -0.254 | 778 | -238 | 404 |
| H23 | -3.302 | -0.510 | 2.131 | -1655 | -1145 | 853 |
| H24 | -2.705 | 1.104 | 1.865 | -118 | -587 | -129 |
| H25 | -0.366 | 0.423 | 1.992 | -1522 | -1123 | 691 |
| H26 | -1.220 | -0.318 | 3.382 | -36 | -133 | 1359 |
| H27 | -1.250 | -2.499 | 2.286 | -238 | -433 | 126 |
| H28 | 0.353 | -1.852 | 2.062 | -73 | -28 | -66 |
| H29 | -0.469 | -2.831 | -0.034 | 860 | -2136 | -593 |
| H30 | -2.531 | -2.000 | -1.111 | -317 | 2 | -179 |
| H31 | -3.019 | -2.328 | 0.577 | -136 | -171 | 15 |
| H32 | 3.197 | 0.376 | 0.965 | -13 | 83 | -353 |
| H33 | 4.801 | 1.930 | -0.173 | 1328 | 438 | 710 |

**C=C(C)CSC(=O)CN**

Energy above the relaxed shape: 1248 meV

| atom | x (Å) | y (Å) | z (Å) | Fx (meV/Å) | Fy (meV/Å) | Fz (meV/Å) |
| --- | --- | --- | --- | --- | --- | --- |
| C1 | -0.503 | 0.038 | 3.400 | -2800 | -2267 | -2634 |
| C2 | -0.627 | 0.116 | 2.048 | 682 | -220 | 1695 |
| C3 | -1.660 | -0.734 | 1.274 | 3796 | 3061 | -496 |
| C4 | 0.365 | 1.029 | 1.325 | -3897 | -2532 | -3579 |
| S5 | 1.463 | 0.081 | 0.183 | -126 | 321 | 471 |
| C6 | 0.608 | 0.249 | -1.337 | -4080 | 2850 | 881 |
| O7 | -0.512 | 0.870 | -1.450 | 3751 | -2102 | 233 |
| C8 | 1.266 | -0.412 | -2.448 | 1028 | -4319 | -2334 |
| N9 | 0.819 | -0.143 | -3.824 | -636 | -1264 | 1320 |
| H10 | 0.171 | 0.543 | 3.946 | 2371 | 1834 | 1581 |
| H11 | -1.136 | -0.656 | 3.953 | -5 | 263 | -107 |
| H12 | -1.060 | -1.221 | 0.545 | 132 | -876 | -803 |
| H13 | -2.268 | -0.049 | 0.765 | -1297 | 625 | -697 |
| H14 | -2.123 | -1.377 | 1.896 | -1678 | -1994 | 1879 |
| H15 | -0.265 | 1.632 | 0.618 | 885 | -87 | 525 |
| H16 | 0.944 | 1.584 | 1.928 | 1957 | 1869 | 2170 |
| H17 | 1.104 | -1.591 | -2.332 | -19 | 2265 | 223 |
| H18 | 2.380 | -0.436 | -2.447 | -741 | 702 | 378 |
| H19 | -0.205 | -0.228 | -3.843 | 661 | 344 | -89 |
| H20 | 1.073 | 0.785 | -4.014 | 18 | 1528 | -621 |